# Geometry and vibrations of C=C(CO/C=C\P(C)C)CC(C)=O, C10H17O2P, computed (isolated molecules, Å, at the energy minimum)

30
C=C(CO/C=C\P(C)C)CC(C)=O
C 1.036 1.612 1.424
C 0.782 1.841 -1.098
C 2.106 0.543 1.279
C -1.933 -3.576 -0.609
H -2.491 -3.524 -1.544
H -2.555 0.115 -0.140
H 0.352 2.518 -1.839
C 0.075 -0.274 -1.865
H 0.612 0.004 -2.766
O -0.062 0.700 -0.930
P -1.271 -1.936 -0.112
C 0.906 2.517 0.234
H 0.761 4.472 -0.537
H -0.334 -2.219 -2.449
C 1.964 -0.649 2.182
O 3.012 0.649 0.481
H 1.767 1.510 -1.429
H -2.591 -3.946 0.176
C 0.902 3.845 0.333
H 1.120 -1.246 1.826
H 0.087 1.107 1.618
H 1.275 2.193 2.318
C -2.811 -0.939 -0.230
H -3.325 -1.102 -1.178
H -1.112 -4.282 -0.719
H 2.871 -1.244 2.163
H 1.052 4.338 1.284
H 1.733 -0.336 3.200
H -3.475 -1.207 0.592
C -0.453 -1.484 -1.664

Frequencies (harmonic, cm-1): 16, 28, 46, 48, 66, 91, 123, 161, 170, 195, 208, 211, 223, 234, 268, 319, 328, 417, 439, 460, 465, 523, 620, 630, 687, 703, 716, 730, 760, 829, 833, 869, 887, 895, 921, 925, 928, 970, 982, 997, 1027, 1051, 1057, 1137, 1195, 1224, 1245, 1272, 1311, 1326, 1327, 1360, 1379, 1400, 1407, 1441, 1466, 1469, 1470, 1477, 1478, 1484, 1486, 1504, 1662, 1710, 1773, 3027, 3030, 3030, 3034, 3038, 3082, 3090, 3104, 3116, 3117, 3127, 3134, 3145, 3152, 3161, 3185, 3234
Zero-point energy: 157.1 kcal/mol
Entropy at 298.15 K (vibrations below 60 cm^-1 counted as 60): 544.6 J/(mol K)
Rotational constants (GHz): 1.042, 0.407, 0.358